Tautomeric equilibria, calculated (isolated molecules, 298.15 K, machine-learned potential, ±2 kJ/mol):

tautomer A: tautomer B; ΔH (A to B) (kJ/mol); ΔG (A to B) (kJ/mol); B at equilibrium (%)
CP(C)(=O)C=C(O)NCCO: CP(C)(=O)CC(=O)NCCO; -70; -68; >99
CP(C)(=O)CC(O)=NCCO: CP(C)(=O)CC(=O)NCCO; -64; -62; >99
CP(C)(=O)CC(O)=NC=[N+]([O-])O: CP(C)(=O)CC(=O)NC[N+](=O)[O-]; -95; -96; >99
CP(C)(=O)C=C(O)NC[N+](=O)[O-]: CP(C)(=O)CC(=O)NC[N+](=O)[O-]; -60; -61; >99
CP(C)(=O)CC(O)=NC[N+](=O)[O-]: CP(C)(=O)CC(=O)NC[N+](=O)[O-]; -57; -59; >99
CP(C)(=O)CC(=O)NC=[N+]([O-])O: CP(C)(=O)CC(=O)NC[N+](=O)[O-]; -58; -55; >99
CP(C)CC(O)=NCC1CCC1: CP(C)CC(=O)NCC1CCC1; -61; -62; >99
CP(C)C=C(O)NCC1CCC1: CP(C)CC(=O)NCC1CCC1; -80; -80; >99
CS(=O)(=O)C=C(O)NCC#N: CS(=O)(=O)CC(=O)NCC#N; -63; -65; >99
CS(=O)(=O)CC(O)=NCC#N: CS(=O)(=O)CC(=O)NCC#N; -49; -50; >99
CS(=O)(=O)CC(O)=NC=C(O)O: CS(=O)(=O)CC(=O)NCC(=O)O; -134; -136; >99
CS(=O)(=O)C=C(O)NCC(=O)O: CS(=O)(=O)CC(=O)NCC(=O)O; -58; -60; >99
CS(=O)(=O)C=C(O)NC=C(O)O: CS(=O)(=O)CC(=O)NCC(=O)O; -149; -152; >99
CS(=O)(=O)CC(=O)NC=C(O)O: CS(=O)(=O)CC(=O)NCC(=O)O; -79; -84; >99
CS(=O)(=O)CC(O)=NCC(F)(F)F: CS(=O)(=O)CC(=O)NCC(F)(F)F; -53; -54; >99
CS(=O)(=O)C=C(O)NCC(F)(F)F: CS(=O)(=O)CC(=O)NCC(F)(F)F; -65; -66; >99
CS(=O)(=O)CC(O)=NCC1CC1: CS(=O)(=O)CC(=O)NCC1CC1; -61; -61; >99
CS(=O)(=O)C=C(O)NCC1CC1: CS(=O)(=O)CC(=O)NCC1CC1; -60; -60; >99
CS(=O)(=O)CC(=O)NC=CO: CS(=O)(=O)CC(=O)NCC=O; -29; -30; >99
CS(=O)(=O)CC(O)=NCC=O: CS(=O)(=O)CC(=O)NCC=O; -64; -61; >99
CS(=O)(=O)CC(O)=NC=CO: CS(=O)(=O)CC(=O)NCC=O; -77; -80; >99
CS(=O)(=O)C=C(O)NCC=O: CS(=O)(=O)CC(=O)NCC=O; -63; -63; >99
CS(=O)(=O)C=C(O)NCO: CS(=O)(=O)CC(=O)NCO; -63; -64; >99
CS(=O)(=O)CC(O)=NCO: CS(=O)(=O)CC(=O)NCO; -64; -62; >99
CS(=O)(=O)CC(O)=NCc1ccccc1: CS(=O)(=O)CC(=O)NCc1ccccc1; -64; -63; >99
CS(=O)(=O)C=C(O)NCc1ccccc1: CS(=O)(=O)CC(=O)NCc1ccccc1; -65; -64; >99
CS(=O)(=O)CNC(O)=CBr: CS(=O)(=O)CNC(=O)CBr; -96; -97; >99
CS(=O)(=O)CN=C(O)CBr: CS(=O)(=O)CNC(=O)CBr; -49; -53; >99
CS(=O)(=O)CNC(O)=CC(F)(F)F: CS(=O)(=O)CNC(=O)CC(F)(F)F; -90; -90; >99
CS(=O)(=O)CN=C(O)CC(F)(F)F: CS(=O)(=O)CNC(=O)CC(F)(F)F; -46; -49; >99